Calculated positions (Å), relaxed molecules. Atoms in no particular order

H1: at (-2.447, 0.381, -2.292)
C2: at (-0.237, -0.119, 0.321)
H3: at (-0.863, -1.006, -1.268)
H4: at (0.315, -2.575, 0.870)
H5: at (3.144, 1.145, -2.023)
H6: at (0.987, 1.094, 1.598)
C7: at (-1.261, 0.983, 0.068)
H8: at (-3.340, 1.265, -0.406)
H9: at (-2.980, -0.272, 0.386)
H10: at (-1.378, 1.555, 0.988)
C11: at (-0.065, -2.045, 1.742)
C12: at (1.128, 0.441, 0.738)
H13: at (-0.871, 1.664, -0.689)
H14: at (-0.757, -2.686, 2.279)
O15: at (1.474, 2.385, -0.589)
C16: at (1.780, 1.229, -0.381)
O17: at (-0.800, -0.895, 1.361)
C18: at (-2.622, 0.448, -0.343)
H19: at (1.769, -0.393, 1.018)
H20: at (2.381, -0.416, -1.585)
H21: at (3.658, 0.248, -0.573)
H22: at (0.763, -1.789, 2.407)
O23: at (-0.008, -0.895, -0.828)
C24: at (2.810, 0.512, -1.206)
O25: at (-2.577, -0.260, -1.590)

SMILES: CO[C@@](O)(CCO)CC(C)=O

---

C1: at (0.852, 0.362, 1.345)
H2: at (1.818, -2.155, 3.402)
S3: at (-1.248, 3.757, -2.191)
O4: at (-0.447, 1.647, -0.762)
C5: at (0.138, -0.375, 0.397)
C6: at (-1.065, 2.052, -1.912)
H7: at (0.022, 4.005, -2.542)
H8: at (2.003, 0.300, 3.148)
C9: at (-0.492, 0.286, -0.738)
H10: at (0.931, 1.433, 1.235)
C11: at (1.453, -0.280, 2.421)
H12: at (-1.323, -1.206, -2.094)
C13: at (-1.142, -0.176, -1.845)
C14: at (0.637, -2.397, 1.623)
C15: at (1.350, -1.658, 2.564)
C16: at (-1.512, 0.971, -2.605)
C17: at (0.034, -1.761, 0.548)
H18: at (-0.522, -2.340, -0.176)
H19: at (-2.033, 1.005, -3.546)
H20: at (0.549, -3.469, 1.729)

SMILES: Sc1ccc(-c2ccccc2)o1